# Dissociation curves (computed, isolated molecules, molecules kept rigid in the shapes that they have in contact, zero with the same shapes far apart, from a machine-learned potential, ±0.004 eV)

## CC(C)C1CC1 and thiophene, c1ccsc1, C···S

distance (Å)  interaction energy (eV)
3.29          -0.063
3.49          -0.111
3.69          -0.123
3.89          -0.116
4.09          -0.103
4.39          -0.080
4.69          -0.060
5.19          -0.036
5.69          -0.021
6.69          -0.008
7.69          -0.004
9.69          -0.001

## OCCC(F)F and pyridine, c1ccncc1, H···N

distance (Å)  interaction energy (eV)
1.47          -0.189
1.67          -0.422
1.87          -0.474
2.07          -0.446
2.27          -0.389
2.57          -0.298
2.87          -0.221
3.37          -0.134
3.87          -0.083
4.87          -0.035
5.87          -0.016
7.87          -0.005

## FCC1CC1 and trimethylamine, CN(C)C, C···N

distance (Å)  interaction energy (eV)
3.13          -0.092
3.33          -0.168
3.53          -0.185
3.73          -0.175
3.93          -0.155
4.23          -0.121
4.53          -0.092
5.03          -0.056
5.53          -0.035
6.53          -0.015
7.53          -0.007
9.53          -0.002

## C=C(O)C[SiH3] and acetylene, C#C, H···C

distance (Å)  interaction energy (eV)
1.98          -0.077
2.18          -0.145
2.38          -0.161
2.58          -0.152
2.78          -0.134
3.08          -0.103
3.38          -0.077
3.88          -0.046
4.38          -0.028
5.38          -0.011
6.38          -0.005
8.38          -0.002

## formate, O=C[O-] and acetonitrile, CC#N, O···C

distance (Å)  interaction energy (eV)
2.64          -0.576
2.84          -0.704
3.04          -0.735
3.24          -0.716
3.44          -0.674
3.74          -0.597
4.04          -0.521
4.54          -0.417
5.04          -0.339
6.04          -0.236
7.04          -0.171
9.04          -0.105

## NNC(N)=S and formaldehyde, C=O, H···O

distance (Å)  interaction energy (eV)
1.57          -0.111
1.77          -0.294
1.97          -0.333
2.17          -0.313
2.37          -0.272
2.67          -0.209
2.97          -0.157
3.47          -0.100
3.97          -0.066
4.97          -0.033
5.97          -0.019
7.97          -0.008